Reaction thermochemistry, computed (isolated molecules, 298.15 K, machine-learned potential, ±3 kJ/mol):

reaction,heat of reaction (kJ/mol),Gibbs energy of reaction (kJ/mol)
C1CC2CCOC2CN1 + chlorine (ClCl) → ClC1CC2CCNCC2O1 + hydrogen chloride (Cl),-140,-137
C1CC2CCOC2CN1 + chlorine (ClCl) → ClC1COC2CNCCC12 + hydrogen chloride (Cl),-128,-125
C1CC2CCOC2CO1 + chlorine (ClCl) → ClC1COC2COCCC12 + hydrogen chloride (Cl),-123,-120
C1CC2CCOC2CO1 + chlorine (ClCl) → ClC1CC2CCOC2CO1 + hydrogen chloride (Cl),-145,-143
C1CC2CCOC2N1 + chlorine (ClCl) → ClC12NCCC1CCO2 + hydrogen chloride (Cl),-153,-150
C1CC2CCOC2N1 + chlorine (ClCl) → ClC1CC2CCOC2N1 + hydrogen chloride (Cl),-161,-159
C1CC2CCOCC2N1 + chlorine (ClCl) → ClC1CC2CCNC2CO1 + hydrogen chloride (Cl),-142,-140
C1CC2CCOCC2N1 + chlorine (ClCl) → ClC12CCNC1COCC2 + hydrogen chloride (Cl),-141,-136
C1CC2CCSC2CS1 + hydrogen peroxide (OO) → O=S1CCC2CCSCC21 + water (O),-216,-211
C1CC2CCSC2CS1 + chlorine (ClCl) → ClC12CSCCC1CCS2 + hydrogen chloride (Cl),-122,-118
C1CC2CCSC2CS1 + hydrogen peroxide (OO) → O=S1CCC2CCSC2C1 + water (O),-216,-211
C1CC2CCSC2CS1 + chlorine (ClCl) → ClC1CC2CCSC2CS1 + hydrogen chloride (Cl),-124,-121
C1CC2CCSC2N1 + chlorine (ClCl) → ClC1CC2CCNC2S1 + hydrogen chloride (Cl),-123,-120
C1CC2CCSC2N1 + hydrogen peroxide (OO) → O=S1CCC2CCNC21 + water (O),-209,-204
C1CC2CCSC2N1 + chlorine (ClCl) → ClC12NCCC1CCS2 + hydrogen chloride (Cl),-129,-128
C1CC2CCSC2S1 + chlorine (ClCl) → ClC12SCCC1CCS2 + hydrogen chloride (Cl),-115,-113
C1CC2CCSC2S1 + chlorine (ClCl) → ClC12CCSC1SCC2 + hydrogen chloride (Cl),-132,-129
C1CC2CCSC2S1 + hydrogen peroxide (OO) → O=S1CCC2CCSC21 + water (O),-221,-213
C1CC2CCSCC2N1 + hydrogen peroxide (OO) → O=S1CCC2CCNC2C1 + water (O),-216,-212
C1CC2CCSCC2N1 + chlorine (ClCl) → ClC1CC2CCSCC2N1 + hydrogen chloride (Cl),-147,-145
C1CC2CCSCC2N1 + chlorine (ClCl) → ClC1CSCC2NCCC12 + hydrogen chloride (Cl),-133,-131
C1CC2CCSCC2O1 + hydrogen peroxide (OO) → O=S1CCC2CCOC2C1 + water (O),-214,-208
C1CC2CCSCC2O1 + chlorine (ClCl) → ClC1CSCC2OCCC12 + hydrogen chloride (Cl),-129,-126
C1CC2CCSCC2O1 + chlorine (ClCl) → ClC12CCOC1CSCC2 + hydrogen chloride (Cl),-133,-127
C1CC2CNC2C1 + chlorine (ClCl) → ClC1NC2CCCC12 + hydrogen chloride (Cl),-149,-147
C1CC2CNC2C1 + chlorine (ClCl) → ClC12CCCC1CN2 + hydrogen chloride (Cl),-148,-146
C1CC2CNC2CCN1 + chlorine (ClCl) → ClC12CCNCCC1CN2 + hydrogen chloride (Cl),-157,-154
C1CC2CNC2CCN1 + chlorine (ClCl) → ClC1CC2CNC2CCN1 + hydrogen chloride (Cl),-151,-148
C1CC2CNC2N1 + chlorine (ClCl) → ClC12NCCC1CN2 + hydrogen chloride (Cl),-146,-145
C1CC2CNC2N1 + chlorine (ClCl) → ClC1CC2CNC2N1 + hydrogen chloride (Cl),-139,-138